Enthalpies of homolysis (calculated, gas phase, 298.15 K, some bonds left out, machine-learned potential, ±0.02 eV)

Clc1ccc(-c2ccccc2)s1

| bond | radicals formed | enthalpy of homolysis (eV) |
| --- | --- | --- |
| C-Cl | [Cl] (chlorine atom) + [c]1ccc(-c2ccccc2)s1 | 4.229 |
| C-H | Clc1ccc(-c2[c]cccc2)s1 + [H] (hydrogen atom) | 4.869 |
| C-H | Clc1ccc(-c2c[c]ccc2)s1 + [H] (hydrogen atom) | 4.888 |
| C-H | Clc1ccc(-c2cc[c]cc2)s1 + [H] (hydrogen atom) | 4.893 |
| C-H | Clc1c[c]c(-c2ccccc2)s1 + [H] (hydrogen atom) | 4.974 |
| C-H | Clc1[c]cc(-c2ccccc2)s1 + [H] (hydrogen atom) | 5.061 |
| C-C | Clc1cc[c]s1 + [c]1ccccc1 (phenyl radical) | 5.339 |

COC(=O)c1ncc(SC)cn1

| bond | radicals formed | enthalpy of homolysis (eV) |
| --- | --- | --- |
| C-S | COC(=O)c1ncc([S])cn1 + [CH3] (methyl radical) | 3.001 |
| C-O | [CH3] (methyl radical) + CSc1cnc(C([O])=O)nc1 | 3.726 |
| C-S | COC(=O)c1nc[c]cn1 + C[S] | 3.821 |
| C-H | [CH2]Sc1cnc(C(=O)OC)nc1 + [H] (hydrogen atom) | 4.117 |
| C-C | CO[C]=O + CSc1cn[c]nc1 | 4.283 |
| C-H | [CH2]OC(=O)c1ncc(SC)cn1 + [H] (hydrogen atom) | 4.293 |
| C-H | COC(=O)c1n[c]c(SC)cn1 + [H] (hydrogen atom) | 4.585 |

CC(C)c1cc(-c2ccccc2)n[nH]1

| bond | radicals formed | enthalpy of homolysis (eV) |
| --- | --- | --- |
| C-C | [CH3] (methyl radical) + C[CH]c1cc(-c2ccccc2)n[nH]1 | 3.319 |
| C-H | C[C](C)c1cc(-c2ccccc2)n[nH]1 + [H] (hydrogen atom) | 3.712 |
| N-H | CC(C)C1=CC(c2ccccc2)=N[N]1 + [H] (hydrogen atom) | 4.262 |
| C-H | [CH2]C(C)c1cc(-c2ccccc2)n[nH]1 + [H] (hydrogen atom) | 4.408 |
| C-C | C[CH]C (isopropyl radical) + [c]1cc(-c2ccccc2)n[nH]1 | 4.720 |
| C-H | CC(C)c1cc(-c2[c]cccc2)n[nH]1 + [H] (hydrogen atom) | 4.865 |
| C-H | CC(C)c1cc(-c2c[c]ccc2)n[nH]1 + [H] (hydrogen atom) | 4.879 |
| C-H | CC(C)c1cc(-c2cc[c]cc2)n[nH]1 + [H] (hydrogen atom) | 4.892 |
| C-H | CC(C)c1[c]c(-c2ccccc2)n[nH]1 + [H] (hydrogen atom) | 5.186 |
| C-C | CC(C)c1c[c]n[nH]1 + [c]1ccccc1 (phenyl radical) | 5.373 |

NCC(=O)CC(O)c1ccccc1

| bond | radicals formed | enthalpy of homolysis (eV) |
| --- | --- | --- |
| C-C | [CH2]C(=O)CN + O[CH]c1ccccc1 | 3.108 |
| C-H | N[CH]C(=O)CC(O)c1ccccc1 + [H] (hydrogen atom) | 3.263 |
| C-C | [CH2]N + O=[C]CC(O)c1ccccc1 | 3.400 |
| C-N | [NH2] (amino radical) + [CH2]C(=O)CC(O)c1ccccc1 | 3.491 |
| C-H | NCC(=O)C[C](O)c1ccccc1 + [H] (hydrogen atom) | 3.603 |
| C-O | NCC(=O)C[CH]c1ccccc1 + [OH] (hydroxyl radical) | 3.718 |
| C-C | NC[C]=O + [CH2]C(O)c1ccccc1 | 3.771 |
| C-H | NCC(=O)[CH]C(O)c1ccccc1 + [H] (hydrogen atom) | 4.106 |
| C-C | NCC(=O)C[CH]O + [c]1ccccc1 (phenyl radical) | 4.274 |
| N-H | [NH]CC(=O)CC(O)c1ccccc1 + [H] (hydrogen atom) | 4.366 |
| O-H | NCC(=O)CC([O])c1ccccc1 + [H] (hydrogen atom) | 4.672 |
| C-H | NCC(=O)CC(O)c1[c]cccc1 + [H] (hydrogen atom) | 4.859 |
| C-H | NCC(=O)CC(O)c1c[c]ccc1 + [H] (hydrogen atom) | 4.885 |
| C-H | NCC(=O)CC(O)c1cc[c]cc1 + [H] (hydrogen atom) | 4.896 |

CC(=O)c1ccc2ccc(C(=O)O)nc2c1

| bond | radicals formed | enthalpy of homolysis (eV) |
| --- | --- | --- |
| C-C | [CH3] (methyl radical) + O=[C]c1ccc2ccc(C(=O)O)nc2c1 | 3.729 |
| C-H | [CH2]C(=O)c1ccc2ccc(C(=O)O)nc2c1 + [H] (hydrogen atom) | 4.191 |
| C-C | C[C]=O (acetyl radical) + O=C(O)c1ccc2cc[c]cc2n1 | 4.247 |
| C-C | CC(=O)c1ccc2cc[c]nc2c1 + O=[C]O | 4.396 |
| C-O | CC(=O)c1ccc2ccc([C]=O)nc2c1 + [OH] (hydroxyl radical) | 4.882 |
| O-H | CC(=O)c1ccc2ccc(C([O])=O)nc2c1 + [H] (hydrogen atom) | 4.888 |
| C-H | CC(=O)c1ccc2[c]cc(C(=O)O)nc2c1 + [H] (hydrogen atom) | 4.911 |
| C-H | CC(=O)c1c[c]c2ccc(C(=O)O)nc2c1 + [H] (hydrogen atom) | 4.914 |
| C-H | CC(=O)c1[c]cc2ccc(C(=O)O)nc2c1 + [H] (hydrogen atom) | 4.921 |
| C-H | CC(=O)c1[c]c2nc(C(=O)O)ccc2cc1 + [H] (hydrogen atom) | 4.949 |
| C-H | CC(=O)c1ccc2c[c]c(C(=O)O)nc2c1 + [H] (hydrogen atom) | 5.034 |

Nc1ccc(C2CCC2=O)cc1

| bond | radicals formed | enthalpy of homolysis (eV) |
| --- | --- | --- |
| C-H | Nc1ccc([C]2CCC2=O)cc1 + [H] (hydrogen atom) | 3.370 |
| N-H | [NH]c1ccc(C2CCC2=O)cc1 + [H] (hydrogen atom) | 3.910 |
| C-H | Nc1ccc(C2C[CH]C2=O)cc1 + [H] (hydrogen atom) | 4.063 |
| C-C | Nc1cc[c]cc1 + O=C1[CH]CC1 | 4.213 |
| C-H | Nc1ccc(C2[CH]CC2=O)cc1 + [H] (hydrogen atom) | 4.384 |
| C-N | [NH2] (amino radical) + O=C1CCC1c1cc[c]cc1 | 4.513 |
| C-H | Nc1c[c]c(C2CCC2=O)cc1 + [H] (hydrogen atom) | 4.868 |
| C-H | Nc1[c]cc(C2CCC2=O)cc1 + [H] (hydrogen atom) | 4.903 |